## Electron affinities of radicals (calculated, isolated molecules, 298.15 K, ±1.8 kJ/mol)

radical,anion,electron affinity (kJ/mol)
[O]Nc1ccsn1,[O-]Nc1ccsn1,117
O[N]c1ccsn1,O[N-]c1ccsn1,169
FC(F)(F)C1OC1[S],FC(F)(F)C1OC1[S-],283